## Computed vibrations (gas phase, harmonic)

### CC(C)(C)c1cnc(NC(=O)[C@H]2CO[C@@H]3CNCC[C@@H]32)[nH]1, C15H24N4O2

Harmonic vibrations (cm^-1): 15, 25, 30, 38, 84, 102, 108, 136, 161, 181, 194, 229, 237, 262, 281, 287, 298, 306, 322, 339, 355, 359, 380, 391, 432, 457, 491, 506, 556, 583, 630, 649, 695, 701, 714, 716, 736, 758, 801, 816, 828, 841, 844, 862, 920, 923, 945, 946, 958, 964, 980, 1002, 1008, 1030, 1042, 1046, 1054, 1058, 1065, 1081, 1099, 1116, 1145, 1155, 1182, 1184, 1192, 1212, 1240, 1244, 1247, 1252, 1271, 1278, 1290, 1316, 1339, 1349, 1359, 1370, 1373, 1388, 1391, 1401, 1401, 1404, 1405, 1415, 1430, 1476, 1477, 1483, 1486, 1489, 1494, 1496, 1505, 1509, 1510, 1516, 1523, 1550, 1597, 1648, 1723, 3006, 3022, 3025, 3026, 3029, 3034, 3036, 3052, 3053, 3065, 3074, 3091, 3100, 3102, 3105, 3112, 3112, 3115, 3116, 3116, 3267, 3514, 3609, 3642
Zero-point energy: 1029 kJ/mol
Entropy at 298.15 K (vibrations below 60 cm^-1 counted as 60): 602.2 J/(mol K)
Rotational constants (GHz): 0.774, 0.123, 0.119

### c1cnc2c(c1)SCCC2, C8H9NS

Harmonic vibrations (cm^-1): 67, 124, 244, 302, 329, 374, 406, 440, 508, 522, 588, 673, 710, 739, 804, 817, 857, 914, 949, 951, 990, 1052, 1062, 1074, 1102, 1149, 1158, 1201, 1221, 1260, 1271, 1295, 1326, 1378, 1386, 1463, 1475, 1478, 1488, 1494, 1603, 1620, 3028, 3043, 3055, 3092, 3104, 3116, 3175, 3181, 3211
Zero-point energy: 406 kJ/mol
Entropy at 298.15 K (vibrations below 60 cm^-1 counted as 60): 374.5 J/(mol K)
Rotational constants (GHz): 2.223, 1.041, 0.728

### C[C@](N)(C#N)CCN, C5H11N3

Harmonic vibrations (cm^-1): 65, 152, 181, 187, 243, 256, 298, 320, 370, 404, 451, 494, 579, 625, 683, 845, 860, 897, 940, 984, 1005, 1027, 1077, 1095, 1140, 1234, 1241, 1313, 1336, 1353, 1406, 1415, 1438, 1472, 1496, 1502, 1523, 1655, 1659, 2269, 3002, 3040, 3047, 3080, 3096, 3129, 3141, 3470, 3502, 3575, 3590
Zero-point energy: 438 kJ/mol
Entropy at 298.15 K (vibrations below 60 cm^-1 counted as 60): 386.1 J/(mol K)
Rotational constants (GHz): 2.585, 1.632, 1.366

### S/C=N\Cc1ccco1, C6H7NOS

Harmonic vibrations (cm^-1): 28, 66, 103, 188, 222, 275, 407, 463, 516, 610, 628, 733, 742, 771, 825, 855, 879, 898, 956, 984, 1004, 1011, 1033, 1103, 1168, 1238, 1248, 1252, 1346, 1378, 1436, 1476, 1555, 1651, 1671, 2723, 2984, 3019, 3158, 3262, 3283, 3294
Zero-point energy: 314 kJ/mol
Entropy at 298.15 K (vibrations below 60 cm^-1 counted as 60): 391.7 J/(mol K)
Rotational constants (GHz): 5.281, 0.590, 0.533